Computed geometry (isolated molecules, Å, at the energy minimum):

O=C(N[C@H]1CCCO1)[C@H]1CC[C@@H]2CCCN[C@H]21, C13H22N2O2

Rotational constants (GHz): 0.768, 0.358, 0.277

39
O=C(N[C@H]1CCCO1)[C@H]1CC[C@@H]2CCCN[C@H]21
H 3.5601 -0.6043 2.0530
H 1.7245 3.6737 -0.0498
H -2.5025 -1.1184 -2.3356
H -4.0324 0.6909 -1.6363
H 0.7432 3.2680 1.3562
H -3.1717 0.7102 0.9608
N 0.6711 -0.6526 -0.6622
C -3.2796 -1.3860 -1.6185
C 1.3485 0.5892 -0.3137
O -1.1073 1.8465 1.5350
C 3.0808 -0.5329 1.0751
C 2.0497 0.5806 1.0403
C -0.8430 1.5881 0.3768
H 3.8680 -0.3096 0.3465
H -4.7975 -0.3846 -0.4548
O -2.3186 -1.0911 0.5246
H 3.1398 -2.6592 0.6416
H 2.7585 2.3162 2.1774
H 1.1180 -2.6826 -0.8263
H 2.1214 0.7417 -1.0778
H 2.3552 -1.5914 -1.4318
H -4.0236 -1.9878 -2.1347
C 0.5000 1.8787 -0.2720
H 0.3126 2.2425 -1.2829
N -1.7346 0.9714 -0.4707
H 1.6988 -2.1291 1.4980
H 1.2862 0.3928 1.8052
H -3.4007 -2.7759 0.0471
H -1.7828 -2.6787 -0.6741
C 1.6442 -1.7510 -0.6162
H 3.4299 2.1510 0.5589
C -3.8619 -0.1397 -0.9568
C 2.4040 -1.8554 0.7080
C 2.5233 2.0222 1.1560
C 1.3590 2.8516 0.5622
C -2.6755 -2.1076 -0.4211
C -2.8045 0.1823 0.0872
H -0.0566 -0.8429 0.0240
H -1.3038 0.5833 -1.2985

O=C(N[C@H]1CCCO1)[C@@H]1CC[C@@H]2CCCN[C@H]21, C13H22N2O2

Rotational constants (GHz): 0.963, 0.262, 0.230

39
O=C(N[C@H]1CCCO1)[C@@H]1CC[C@@H]2CCCN[C@H]21
C -0.0244 -0.9050 1.0191
C 0.0523 -0.0963 -1.3820
C -1.8345 -2.3852 0.7407
H -0.0390 3.0141 -4.6659
H -1.8607 -1.8121 -1.3915
C -1.1842 -2.2348 -0.6530
O -0.7189 0.0387 -2.3175
C -0.9739 -1.7557 3.1507
C 1.0148 -0.1776 3.0364
H -0.8594 -3.2049 -1.0256
H 0.9678 -1.8538 -0.6283
N 1.2355 -0.4826 1.6154
H 0.8465 4.1703 -3.6603
H 1.4267 0.6880 -0.1367
H -1.2619 4.1143 -2.4833
C 1.2903 2.1009 -3.1813
H 2.3292 2.2783 -3.4503
C 0.3480 3.2009 -3.6665
H 0.3968 0.7227 3.0755
H 0.9846 1.1356 -3.5727
C -0.7358 3.1699 -2.6022
H -2.6170 -1.6347 0.8775
N 1.0170 0.8087 -1.0567
H -0.7088 -0.0508 1.1139
O -0.0328 2.9202 -1.3834
H 0.0217 -2.9316 1.6624
H -1.4473 2.3652 -2.7903
C 0.3293 -1.3024 3.8164
C -0.6887 -2.0937 1.6993
H 1.8963 -1.2515 1.5451
C 0.0354 -1.3066 -0.4584
H 1.0122 -2.1551 3.8795
H -1.7097 -0.9457 3.1890
H -2.2882 -3.3641 0.8878
H 1.9744 0.0698 3.4888
C 1.1097 2.1203 -1.6556
H -1.4015 -2.6045 3.6866
H 1.9548 2.5996 -1.1613
H 0.1435 -0.9690 4.8389

CC[C@H]1C[C@H](C=O)OC1=O, C7H10O3

Rotational constants (GHz): 2.358, 0.952, 0.791

20
CC[C@H]1C[C@H](C=O)OC1=O
H 2.0766 -0.9277 -1.0560
H 3.4432 -0.0991 0.8717
H 2.2411 0.8184 -1.0572
O -3.0430 -1.1133 -1.4092
H -0.1036 -1.2721 1.0121
C -0.5720 -0.9256 0.0935
O 0.3395 2.4875 0.0868
O -1.4213 1.2164 0.6317
H 2.0732 0.8382 1.4505
C -1.8353 -0.1411 0.4224
H -3.4452 0.7708 -0.8051
C -0.2000 1.4235 0.0540
H -0.0150 0.2076 -1.6396
H 2.0107 -0.9282 1.4518
C 1.7982 -0.0197 -0.5191
H -2.3262 -0.4750 1.3370
C -2.8634 -0.1597 -0.6955
C 0.2845 0.1357 -0.5887
C 2.3561 -0.0567 0.8972
H -0.7981 -1.7801 -0.5384

CSCC(=O)OCN, C4H9NO2S

Rotational constants (GHz): 3.556, 0.833, 0.771

17
CSCC(=O)OCN
H -3.3416 0.7864 -0.8658
O 0.6519 -1.1801 -0.6851
C -1.9093 -0.6240 -1.0513
O -1.2164 -0.2883 0.1905
H -1.3873 -0.1232 -1.8615
H -3.7645 -0.6760 -0.2535
H 0.0366 -0.0183 2.2744
H 3.5357 0.4204 0.6346
C 0.7557 -0.1251 1.4671
S 1.4656 1.5162 1.1933
H -1.8395 -1.6990 -1.1885
H 3.3358 1.9997 -0.1477
H 2.4784 0.5811 -0.7885
C 0.0817 -0.6068 0.2129
N -3.2605 -0.2113 -0.9936
C 2.8361 1.0701 0.1132
H 1.5415 -0.8218 1.7495

C=CCNC(=O)[C@H](CC=O)Cc1ccccc1, C14H17NO2

Rotational constants (GHz): 0.581, 0.356, 0.265

34
C=CCNC(=O)[C@H](CC=O)Cc1ccccc1
C 3.2672 -0.1495 2.8654
C 1.8305 -0.5719 2.7496
H 1.8111 -1.6525 2.9284
H -2.7014 2.3809 -1.4014
H -2.1021 -0.6367 -1.6582
H 1.0973 1.9383 -3.3280
H 1.8563 -0.5415 0.6080
H -1.3320 2.3981 -3.4644
C -2.0425 -1.7141 -1.5466
H 0.3808 -1.5939 -0.5433
C -1.0482 1.9022 -0.1213
O 3.9244 0.3057 1.9597
H -2.6234 -2.1191 -3.5316
C -0.8730 2.1851 -2.5093
C -1.6409 2.1758 -1.3506
H 3.7224 -0.3009 3.8602
H -1.5720 -3.3038 -0.2022
O -1.0014 -0.8147 2.1657
C 1.1913 -0.2238 1.4139
C 0.9541 1.2911 1.2838
H -2.3108 -1.9018 0.5770
C 0.4924 1.9260 -2.4320
N -0.3279 -1.6518 0.1669
C -2.3164 -2.5149 -2.5747
C 1.0823 1.6600 -1.2018
C -1.6157 -2.2135 -0.2017
H 0.3050 1.6013 2.1038
C 0.3190 1.6442 -0.0327
H -2.2482 -3.5910 -2.4791
H 2.1469 1.4678 -1.1425
H -1.6494 1.8802 0.7785
H 1.2623 -0.1360 3.5750
C -0.1495 -0.9254 1.2971
H 1.9118 1.8000 1.3883

CN(C)c1cnc(O)cn1, C6H9N3O

Rotational constants (GHz): 3.635, 0.848, 0.696

19
CN(C)c1cnc(O)cn1
H -0.2767 0.9204 2.5807
C -1.1676 0.8717 1.9440
H -2.0322 0.6463 2.5634
C 0.3781 -0.9789 -0.8752
C 1.0745 1.5523 -1.3214
O 2.4069 0.7853 -3.1261
C -1.2115 -1.5155 1.3971
H -0.2816 -1.9305 1.8054
H -1.9659 -1.5244 2.1788
N 1.2168 -0.7431 -1.8859
N -1.0575 -0.1566 0.9243
H 0.1219 -2.0124 -0.7019
N 0.2390 1.3261 -0.3178
C 1.5565 0.5108 -2.1101
H 1.3801 2.5727 -1.5065
H 2.6204 -0.0598 -3.5353
H -1.5580 -2.1653 0.5956
C -0.1394 0.0607 -0.0869
H -1.3039 1.8403 1.4776